## Tautomeric equilibria, computed (isolated molecules, 298.15 K, machine-learned potential, ±0.02 eV)

| tautomer A | tautomer B | ΔH (A to B) (eV) | ΔG (A to B) (eV) |
| --- | --- | --- | --- |
| CC(=O)CNS(=O)(=O)CC(F)(F)F | CC(O)=CNS(=O)(=O)CC(F)(F)F | 0.343 | 0.358 |
| CC(=O)CNS(=O)(=O)CC(F)(F)F | C=C(O)CNS(=O)(=O)CC(F)(F)F | 0.504 | 0.535 |
| CC(=O)CNS(=O)(=O)CC=O | C=C(O)CNS(=O)(=O)C=CO | 0.583 | 0.640 |
| CC(=O)CNS(=O)(=O)CC=O | CC(=O)CNS(=O)(=O)C=CO | 0.170 | 0.171 |
| CC(=O)CNS(=O)(=O)CC=O | CC(O)=CNS(=O)(=O)CC=O | 0.392 | 0.386 |
| CC(=O)CNS(=O)(=O)CC=O | CC(O)=CNS(=O)(=O)C=CO | 0.488 | 0.518 |
| CC(=O)CNS(=O)(=O)CCN | C=C(O)CNS(=O)(=O)CCN | 0.613 | 0.601 |
| CC(=O)CNS(=O)(=O)CCN | CC(O)=CNS(=O)(=O)CCN | 0.438 | 0.414 |
| CC(=O)CNS(=O)(=O)CCO | CC(O)=CNS(=O)(=O)CCO | 0.303 | 0.357 |
| CC(=O)CNS(=O)(=O)CCO | C=C(O)CNS(=O)(=O)CCO | 0.541 | 0.580 |
| CC(=O)CNS(=O)(=O)CCc1ccccc1 | C=C(O)CNS(=O)(=O)CCc1ccccc1 | 0.460 | 0.518 |
| CC(=O)CNS(=O)(=O)CCc1ccccc1 | CC(O)=CNS(=O)(=O)CCc1ccccc1 | 0.380 | 0.408 |
| CC(=O)CNS(=O)(=O)CCl | CC(O)=CNS(=O)(=O)CCl | 0.386 | 0.430 |
| CC(=O)CNS(=O)(=O)CCl | C=C(O)CNS(=O)(=O)CCl | 0.516 | 0.564 |
| CC(=O)CNS(=O)(=O)CF | CC(O)=CNS(=O)(=O)CF | 0.321 | 0.340 |
| CC(=O)CNS(=O)(=O)CF | C=C(O)CNS(=O)(=O)CF | 0.516 | 0.543 |
| CC(=O)CNS(=O)(=O)CO | C=C(O)CNS(=O)(=O)CO | 0.554 | 0.565 |
| CC(=O)CNS(=O)(=O)CO | CC(O)=CNS(=O)(=O)CO | 0.314 | 0.331 |
| CC(=O)CNS(=O)(=O)CS(C)(=O)=O | C=C(O)CNS(=O)(=O)CS(C)(=O)=O | 0.440 | 0.496 |
| CC(=O)CNS(=O)(=O)CS(C)(=O)=O | CC(O)=CNS(=O)(=O)CS(C)(=O)=O | 0.418 | 0.455 |
| CC(=O)CNS(C)(=O)=O | CC(O)=CNS(C)(=O)=O | 0.269 | 0.324 |
| CC(=O)CNS(C)(=O)=O | C=C(O)CNS(C)(=O)=O | 0.444 | 0.507 |
| CC(=O)CS(=O)(=O)NCBr | C=C(O)CS(=O)(=O)NCBr | 0.385 | 0.424 |
| CC(=O)CS(=O)(=O)NCBr | CC(O)=CS(=O)(=O)NCBr | 0.049 | 0.088 |
| CC(=O)CS(=O)(=O)NCC(C)C | C=C(O)CS(=O)(=O)NCC(C)C | 0.439 | 0.466 |
| CC(=O)CS(=O)(=O)NCC(C)C | CC(O)=CS(=O)(=O)NCC(C)C | 0.193 | 0.216 |